Deprotonation enthalpies (calculated, isolated molecules, 298.15 K, ±0.5 kcal/mol)

C1CC2CCNC2C1:

ion formed: atom, deprotonation enthalpy (kcal/mol)
C1CC2CC[N-]C2C1: N, 388.7

C1CC2CCOC2CN1:

C1CC2CCOC2C[N-]1: N, 388.9